Relaxed molecules, calculated positions (Å). Atoms in no particular order

{"atoms": ["C", "C", "H", "C", "H", "O", "C", "C", "H", "H", "O", "H", "C", "H", "H", "C", "H", "H", "H"],
 "positions": [[1.919, 2.112, -1.079], [1.745, 1.0, -1.51], [0.663, -2.142, 0.566], [-1.631, -0.722, 0.856], [-1.455, -1.609, 1.466], [-0.419, 0.669, 2.449], [-0.569, -0.601, -0.194], [-1.645, 0.505, 1.761], [0.612, -0.404, -2.598], [-0.69, 0.184, -0.93], [1.578, -1.347, -1.035], [-1.877, 1.397, 1.169], [0.521, -1.371, -0.179], [0.283, 0.616, 1.792], [2.077, 3.091, -0.7], [1.55, -0.352, -2.041], [2.365, -0.6, -2.715], [-2.411, 0.401, 2.526], [-2.615, -0.826, 0.393]]}

Bonds of each atom but hydrogen, with their lengths:
C1: C2 1.205, H15 1.062
C2: C1 1.205, C16 1.466
C4: H5 1.091, C7 1.498, C8 1.525, H19 1.092
O6: C8 1.415, H14 0.963
C7: C4 1.498, H10 1.083, C13 1.335
C8: C4 1.525, O6 1.415, H12 1.095, H18 1.088
O11: C13 1.360, C16 1.415
C13: H3 1.081, C7 1.335, O11 1.360
C16: C2 1.466, H9 1.092, O11 1.415, H17 1.086

Double bond: C7=C13
Triple bond: C1#C2

C13=C7 E: O11 and C4 on opposite sides

SMILES: C#CCO/C=C/CCO

Atoms in the order of the SMILES: C1, C2, C16, O11, C13, C7, C4, C8, O6

{"atoms": ["C", "C", "H", "C", "H", "H", "N", "C", "C", "C", "C", "H", "H", "C", "H", "C", "C", "H"],
 "positions": [[-0.362, -3.287, 2.492], [-0.082, 0.586, 0.097], [0.647, -1.287, -0.661], [0.355, -0.276, -0.912], [0.075, 1.794, -3.58], [-0.706, 3.33, -1.803], [-1.08, -4.192, 2.567], [0.031, 1.458, -2.554], [-0.463, 1.886, -0.237], [0.558, -2.192, 2.411], [-0.407, 2.321, -1.556], [-0.531, 0.886, 2.218], [0.75, -0.516, -3.0], [0.411, 0.159, -2.227], [1.571, -2.375, 2.743], [-0.155, 0.163, 1.504], [0.193, -1.014, 1.956], [-0.805, 2.557, 0.54]]}

Bonds of each atom but hydrogen, with their lengths:
C1: N7 1.158, C10 1.432
C2: C4 1.397, C9 1.395, C16 1.471
C4: C2 1.397, H3 1.082, C14 1.386
N7: C1 1.158
C8: H5 1.081, C11 1.390, C14 1.392
C9: C2 1.395, C11 1.390, H18 1.082
C10: C1 1.432, H15 1.082, C17 1.315
C11: H6 1.081, C8 1.390, C9 1.390
C14: C4 1.386, C8 1.392, H13 1.081
C16: C2 1.471, H12 1.083, C17 1.308
C17: C10 1.315, C16 1.308

Double bonds: C10=C17, C16=C17
Triple bond: C1#N7
Aromatic bonds: C2:C4, C2:C9, C4:C14, C8:C11, C8:C14, C9:C11

SMILES: N#CC=C=Cc1ccccc1

Atoms in the order of the SMILES: N7, C1, C10, C17, C16, C2, C9, C11, C8, C14, C4